Computed enthalpies of isomers (gas phase, 298.15 K)

C15H26N2O4S (±0.04 eV)

isomer: relative enthalpy (eV)
O=C[C@@H]1CS[C@@H](NO)C[C@]2(O[C@@]3(O)CCCNC3)CCC[C@@H]12: 2.489
O=S(=O)(NC1CCCC1)[C@@]12NC[C@@H]1O[C@@H]1CCCC[C@@H]1CO2: 1.700
CC(C)(C)NC1(CN[C@@H]2C[C@@H](C(=O)CC(=O)O)SCO2)CC1: 1.132
O=C(O[C@@H]1CSCO1)N1CCCC[C@@H]2NC[C@H](O)CCC[C@@H]21: 0.606
Cc1ccc(O)c(S(N)(=O)=O)c1[C@@H](CCN)COC(C)(C)C: 0.398
C[C@@H](O[C@@]1(CO)CC[C@H]2SCCCC[C@H]2O1)/C(N)=C/C(N)=O: 0.000

C7H10O3 (±0.009 eV)

CC(=O)C/C=C(\C)C(=O)O: 0.021
CC(=O)C/C=C(/C)C(=O)O: 0.000

C18H26FN3O2 (±0.015 eV)

CN(C)[C@@H]1CCC[C@@H](C(=O)Nc2ccccc2)C[C@](F)(/C=N\O)C1: 0.133
CN(C)[C@@H]1CCC[C@H](C(=O)Nc2ccccc2)C[C@@](F)(/C=N/O)C1: 0.107
CN(C)[C@@H]1CCC[C@@H](C(=O)Nc2ccccc2)C[C@@](F)(/C=N\O)C1: 0.103
CN(C)[C@@H]1CCC[C@@H](C(=O)Nc2ccccc2)C[C@](F)(/C=N/O)C1: 0.000

C4H5F2NO2S (±0.009 eV)

O=C(CC(F)F)O/N=C/S: 0.105
O=C(CC(F)F)O/N=C\S: 0.000

C9H14O2Si (±0.02 eV)

OC[C@@H](C[SiH3])Oc1ccccc1: 2.944
C=C/C=C(/C(=O)C=O)[Si](C)(C)C: 2.816
CO[C@@](O)(C[SiH3])c1ccccc1: 2.685
CC(=O)c1ccc([Si](C)(C)C)o1: 1.609
C[Si](C)(C)Oc1ccccc1O: 0.000

C17H14N4 (±0.013 eV)

C(=C/N1CCc2ccccc21)/c1ccc2ncnnc2c1: 0.164
C(=C\N1CCc2ccccc21)/c1ccc2ncnnc2c1: 0.000

C14H27N3O3S2 (±0.014 eV)

CN([C@@H]1CS[C@@H]2CNCCCO[C@H]12)S(=O)(=O)[C@H]1CCCNC1: 0.032
CN([C@@H]1CS[C@H]2CNCCCO[C@@H]21)S(=O)(=O)[C@@H]1CCCNC1: 0.012
CN([C@@H]1CS[C@@H]2CNCCCO[C@H]12)S(=O)(=O)[C@@H]1CCCNC1: 0.010
CN([C@@H]1CS[C@H]2CNCCCO[C@@H]21)S(=O)(=O)[C@H]1CCCNC1: 0.000

C18H32N2O3 (±0.014 eV)

COC(=O)[C@H]1CC[C@H]([C@@H](C)[C@@H]2CCCC[C@@H](NC(C)=O)N2)CC1: 0.129
COC(=O)[C@H]1CC[C@H]([C@@H](C)[C@@H]2CCCC[C@H](NC(C)=O)N2)CC1: 0.063
COC(=O)[C@H]1CC[C@@H]([C@@H](C)[C@@H]2CCCC[C@H](NC(C)=O)N2)CC1: 0.000